## Calculated enthalpies of homolysis (isolated molecules, 298.15 K, machine-learned potential, ±0.6 kcal/mol)

### CNC(=O)CS(C)=O

bond	radicals formed	enthalpy of homolysis (kcal/mol)
C-S	[CH2]C(=O)NC + C[S]=O	53.9
C-S	CNC(=O)C[S]=O + [CH3]	56.9
C-C	CN[C]=O + [CH2]S(C)=O	90.8
C-H	[CH2]NC(=O)CS(C)=O + [H]	93.3
C-H	CNC(=O)[CH]S(C)=O + [H]	97.1
C-N	[CH3] + CS(=O)CC([NH])=O	97.5
C-H	[CH2]S(=O)CC(=O)NC + [H]	101.9
C-N	C[NH] + CS(=O)C[C]=O	101.9
N-H	C[N]C(=O)CS(C)=O + [H]	110.0

### CNC(=O)C[N+](=O)[O-]

bond	radicals formed	enthalpy of homolysis (kcal/mol)
C-N	[CH2]C(=O)NC + O=[N+][O-]	55.5
C-C	CN[C]=O + [CH2][N+](=O)[O-]	85.8
C-H	[CH2]NC(=O)C[N+](=O)[O-] + [H]	94.1
C-H	CNC(=O)[CH][N+](=O)[O-] + [H]	95.6
C-N	[CH3] + [NH]C(=O)C[N+](=O)[O-]	98.1
C-N	C[NH] + O=[C]C[N+](=O)[O-]	100.2
N-H	C[N]C(=O)C[N+](=O)[O-] + [H]	110.1

### CNC(=O)Cc1ccc(C#N)cc1

bond	radicals formed	enthalpy of homolysis (kcal/mol)
C-C	CN[C]=O + [CH2]c1ccc(C#N)cc1	74.8
C-H	CNC(=O)[CH]c1ccc(C#N)cc1 + [H]	85.1
C-H	[CH2]NC(=O)Cc1ccc(C#N)cc1 + [H]	94.4
C-N	[CH3] + N#Cc1ccc(CC([NH])=O)cc1	95.5
C-N	C[NH] + N#Cc1ccc(C[C]=O)cc1	97.6
C-C	[CH2]C(=O)NC + N#Cc1cc[c]cc1	100.0
N-H	C[N]C(=O)Cc1ccc(C#N)cc1 + [H]	107.4
C-H	CNC(=O)Cc1[c]cc(C#N)cc1 + [H]	113.4
C-H	CNC(=O)Cc1c[c]c(C#N)cc1 + [H]	114.5
C-C	CNC(=O)Cc1cc[c]cc1 + [C]#N	133.3

### CNC(=O)Cc1ccc(C(F)(F)F)cc1

bond	radicals formed	enthalpy of homolysis (kcal/mol)
C-C	CN[C]=O + [CH2]c1ccc(C(F)(F)F)cc1	75.7
C-H	CNC(=O)[CH]c1ccc(C(F)(F)F)cc1 + [H]	88.9
C-H	[CH2]NC(=O)Cc1ccc(C(F)(F)F)cc1 + [H]	93.7
C-N	[CH3] + [NH]C(=O)Cc1ccc(C(F)(F)F)cc1	95.6
C-N	C[NH] + O=[C]Cc1ccc(C(F)(F)F)cc1	97.7
C-C	[CH2]C(=O)NC + FC(F)(F)c1cc[c]cc1	100.1
N-H	C[N]C(=O)Cc1ccc(C(F)(F)F)cc1 + [H]	108.3
C-C	CNC(=O)Cc1cc[c]cc1 + F[C](F)F	110.4
C-H	CNC(=O)Cc1[c]cc(C(F)(F)F)cc1 + [H]	113.5
C-H	CNC(=O)Cc1c[c]c(C(F)(F)F)cc1 + [H]	114.3
C-F	CNC(=O)Cc1ccc([C](F)F)cc1 + [F]	119.0

### CNC(=O)Cc1ccc(Cl)cc1

bond	radicals formed	enthalpy of homolysis (kcal/mol)
C-C	CN[C]=O + [CH2]c1ccc(Cl)cc1	75.7
C-H	CNC(=O)[CH]c1ccc(Cl)cc1 + [H]	85.5
C-H	[CH2]NC(=O)Cc1ccc(Cl)cc1 + [H]	93.6
C-N	[CH3] + [NH]C(=O)Cc1ccc(Cl)cc1	95.6
C-Cl	CNC(=O)Cc1cc[c]cc1 + [Cl]	96.8
C-N	C[NH] + O=[C]Cc1ccc(Cl)cc1	97.8
C-C	[CH2]C(=O)NC + Clc1cc[c]cc1	100.5
N-H	C[N]C(=O)Cc1ccc(Cl)cc1 + [H]	108.1
C-H	CNC(=O)Cc1[c]cc(Cl)cc1 + [H]	113.1
C-H	CNC(=O)Cc1c[c]c(Cl)cc1 + [H]	114.5

### CNC(=O)Cc1ccc(OC)cc1

bond	radicals formed	enthalpy of homolysis (kcal/mol)
C-O	CNC(=O)Cc1ccc([O])cc1 + [CH3]	64.9
C-C	CN[C]=O + [CH2]c1ccc(OC)cc1	76.2
C-H	CNC(=O)[CH]c1ccc(OC)cc1 + [H]	88.3
C-H	[CH2]NC(=O)Cc1ccc(OC)cc1 + [H]	93.4
C-N	[CH3] + COc1ccc(CC([NH])=O)cc1	95.7
C-H	[CH2]Oc1ccc(CC(=O)NC)cc1 + [H]	97.8
C-N	C[NH] + COc1ccc(C[C]=O)cc1	97.9
C-C	[CH2]C(=O)NC + COc1cc[c]cc1	101.2
C-O	CNC(=O)Cc1cc[c]cc1 + C[O]	102.0
N-H	C[N]C(=O)Cc1ccc(OC)cc1 + [H]	107.7
C-H	CNC(=O)Cc1[c]cc(OC)cc1 + [H]	112.6
C-H	CNC(=O)Cc1c[c]c(OC)cc1 + [H]	112.7

### CNC(=O)Cc1ccc([N+](=O)[O-])cc1

bond	radicals formed	enthalpy of homolysis (kcal/mol)
C-N	CNC(=O)Cc1cc[c]cc1 + O=[N+][O-]	72.9
C-C	CN[C]=O + [CH2]c1ccc([N+](=O)[O-])cc1	74.5
C-H	CNC(=O)[CH]c1ccc([N+](=O)[O-])cc1 + [H]	85.0
C-H	[CH2]NC(=O)Cc1ccc([N+](=O)[O-])cc1 + [H]	94.1
C-N	[CH3] + [NH]C(=O)Cc1ccc([N+](=O)[O-])cc1	95.3
C-N	C[NH] + O=[C]Cc1ccc([N+](=O)[O-])cc1	97.3
C-C	[CH2]C(=O)NC + O=[N+]([O-])c1cc[c]cc1	99.9
N-H	C[N]C(=O)Cc1ccc([N+](=O)[O-])cc1 + [H]	107.2
C-H	CNC(=O)Cc1[c]cc([N+](=O)[O-])cc1 + [H]	113.1
C-H	CNC(=O)Cc1c[c]c([N+](=O)[O-])cc1 + [H]	115.4

### CNC(=O)Cc1ccccc1

bond	radicals formed	enthalpy of homolysis (kcal/mol)
C-C	CN[C]=O + [CH2]c1ccccc1	76.4
C-H	CNC(=O)[CH]c1ccccc1 + [H]	89.1
C-H	[CH2]NC(=O)Cc1ccccc1 + [H]	93.5
C-N	[CH3] + [NH]C(=O)Cc1ccccc1	95.8
C-N	C[NH] + O=[C]Cc1ccccc1	97.9
C-C	[CH2]C(=O)NC + [c]1ccccc1	100.2
N-H	C[N]C(=O)Cc1ccccc1 + [H]	107.8
C-H	CNC(=O)Cc1c[c]ccc1 + [H]	112.7
C-H	CNC(=O)Cc1[c]cccc1 + [H]	112.8
C-H	CNC(=O)Cc1cc[c]cc1 + [H]	113.0